**Computed electron affinities of radicals (isolated molecules, 298.15 K, ±1.9 kJ/mol)**

radical: anion, electron affinity (kJ/mol)
[CH2]C(=O)OC=CCCl: [CH2-]C(=O)OC=CCCl, 232.7